Calculated torsional profiles (isolated molecules, the rest relaxed at each angle, atoms numbered as in the SMILES, hydrogens last, ±0.4 kJ/mol)

**C/C(=C/Br)C(C)(C)C**

C1-C2-C5-C6 angle (degrees): relative energy (kJ/mol)
-165: 6
-150: 4
-135: 1
-120: 0
-105: 1
-90: 4
-75: 5
-60: 7
-45: 6
-30: 4
-15: 1
0: 0
15: 1
30: 4
45: 6
60: 7
75: 5
90: 4
105: 1
120: 0
135: 1
150: 4
165: 6
180: 7

**C/N=C(/[SiH3])CCC#N**

N2-C3-C5-C6 angle (degrees): relative energy (kJ/mol)
-165: 2
-150: 3
-135: 3
-120: 3
-105: 2
-90: 0
-75: 0
-60: 4
-45: 12
-30: 18
-15: 22
0: 23
15: 22
30: 18
45: 12
60: 4
75: 0
90: 0
105: 2
120: 3
135: 3
150: 3
165: 2
180: 2

**CC#CCS(C)(=O)=O**

C3-C4-S5-C6 angle (degrees): relative energy (kJ/mol)
-165: 10
-150: 14
-135: 17
-120: 18
-105: 14
-90: 8
-75: 3
-60: 0
-45: 1
-30: 5
-15: 10
0: 11
15: 10
30: 5
45: 1
60: 0
75: 3
90: 8
105: 14
120: 18
135: 17
150: 14
165: 10
180: 9

**N#C[C@@H]1C=CCC[C@@H]1c1ccc(Cl)cc1**

C7-C8-C9-C10 angle (degrees): relative energy (kJ/mol)
-165: 10
-150: 12
-135: 10
-120: 9
-105: 10
-90: 9
-75: 6
-60: 2
-45: 0
-30: 0
-15: 2
0: 5
15: 10
30: 12
45: 11
60: 9
75: 10
90: 9
105: 5
120: 2
135: 0
150: 0
165: 2
180: 5

**CC(=O)Oc1ccc(F)[nH]1**

C2-O4-C5-C6 angle (degrees): relative energy (kJ/mol)
-165: 0
-150: 1
-135: 3
-120: 6
-105: 7
-90: 9
-75: 10
-60: 11
-45: 10
-30: 9
-15: 8
0: 7
15: 8
30: 9
45: 10
60: 11
75: 10
90: 9
105: 7
120: 6
135: 3
150: 1
165: 0
180: 0

**CC(O)=C=O**

C1-C2-O3-H9 angle (degrees): relative energy (kJ/mol)
-165: 7
-150: 6
-135: 4
-120: 3
-105: 1
-90: 0
-75: 0
-60: 1
-45: 4
-30: 7
-15: 9
0: 11
15: 9
30: 7
45: 4
60: 1
75: 0
90: 0
105: 1
120: 3
135: 4
150: 6
165: 7
180: 7